# Electron affinities of radicals (computed, isolated molecules, 298.15 K, ±2 kJ/mol)

radical: anion, electron affinity (kJ/mol)
- CC(C)(C)C[N]c1cccc(CO)c1: CC(C)(C)C[N-]c1cccc(CO)c1, 185
- CC(C)(C)CNc1cccc(C[O])c1: CC(C)(C)CNc1cccc(C[O-])c1, 202
- CC(C)(C)C[N]c1cccc(F)c1: CC(C)(C)C[N-]c1cccc(F)c1, 191
- CC(C)(C)C[N]c1cccc(N)c1: CC(C)(C)C[N-]c1cccc(N)c1, 164
- CC(C)(C)CNc1cccc([NH])c1: CC(C)(C)CNc1cccc([NH-])c1, 152
- CC(C)(C)C[N]c1cccc(O)c1: CC(C)(C)C[N-]c1cccc(O)c1, 177
- CC(C)(C)CNc1cccc([O])c1: CC(C)(C)CNc1cccc([O-])c1, 208
- CC(C)(C)C[N]c1cccc(S)c1: CC(C)(C)C[N-]c1cccc(S)c1, 190
- CC(C)(C)CNc1cccc([S])c1: CC(C)(C)CNc1cccc([S-])c1, 219
- CC(C)(C)C[N]c1ccccc1: CC(C)(C)C[N-]c1ccccc1, 167